A relaxed molecule, computed positions (bohr). Atoms in no particular order

H1: at (-5.077, 3.906, -4.865)
N2: at (0.468, -3.124, -3.774)
O3: at (1.438, -0.278, 4.972)
H4: at (-1.434, 4.521, -2.115)
H5: at (4.063, 0.970, -0.535)
C6: at (0.400, -0.057, 0.100)
H7: at (-6.033, 1.107, -3.011)
H8: at (-2.041, 2.352, 2.161)
C9: at (0.435, -1.701, -2.114)
C10: at (3.425, -3.867, 2.171)
H11: at (3.027, -5.091, 0.568)
C12: at (-2.158, 1.282, 0.398)
C13: at (-4.720, 2.649, -3.298)
H14: at (-3.636, -0.138, 0.616)
C15: at (-2.738, 2.982, -1.785)
S16: at (0.641, -2.137, 3.025)
H17: at (2.664, 2.405, 1.846)
N18: at (2.419, 1.748, 0.055)
H19: at (3.913, -4.986, 3.823)
H20: at (4.946, -2.543, 1.760)

Bonds of each atom but hydrogen, with their lengths:
N2: C9 2.187
O3: S16 2.807
C6: C9 2.758, C12 2.903, S16 3.597, N18 2.709
C9: N2 2.187, C6 2.758
C10: H11 2.056, S16 3.387, H19 2.054, H20 2.058
C12: C6 2.903, H8 2.066, H14 2.061, C15 2.827
C13: H1 2.040, H7 2.046, C15 2.516
C15: H4 2.044, C12 2.827, C13 2.516
S16: O3 2.807, C6 3.597, C10 3.387
N18: H5 1.912, C6 2.709, H17 1.923

Double bonds: O3=S16, C13=C15
Triple bond: N2#C9

SMILES: C=CC[C@](N)(C#N)[S@@](C)=O

Atoms in the order of the SMILES: C13, C15, C12, C6, N18, C9, N2, S16, C10, O3